Calculated electron affinities of radicals (gas phase, 298.15 K, machine-learned potential, ±3 kJ/mol)

{"radical": "C=COB([O])c1nnc(Cc2nn[nH]n2)c(C#N)n1", "anion": "C=COB([O-])c1nnc(Cc2nn[nH]n2)c(C#N)n1", "electron_affinity_kj_per_mol": 402}
{"radical": "C=COB(O)c1nnc(CC2=N[N]N=N2)c(C#N)n1", "anion": "C=COB(O)c1nnc(Cc2nn[n-]n2)c(C#N)n1", "electron_affinity_kj_per_mol": 444}